Geometry, calculated (isolated molecules, Å, at the energy minimum)

28
C8H16O4
C -2.3901 1.5494 -2.8732
H 0.6606 -0.3859 2.7755
H -0.2025 -3.2695 -0.8126
C -0.5597 1.4423 -0.4691
H -2.3821 2.1942 0.3149
O -0.2590 0.7941 0.6661
O 1.3460 -2.2854 0.1482
C 0.5879 -1.9118 1.2785
H -0.4559 -1.7420 0.9899
C 1.8108 1.7599 1.4684
C 1.1884 -0.6505 1.8568
C 1.1470 0.5245 0.9022
H 2.8643 1.5564 1.6576
C -2.0652 1.6270 -0.5591
H 1.7416 2.5880 0.7672
H 2.2310 -0.8416 2.1156
H 0.8281 -4.2900 0.2145
H 1.3393 2.0454 2.4087
C 0.8236 -3.4366 -0.4706
O -2.4766 2.3238 -1.6914
O 0.2408 1.8153 -1.2836
H 1.4538 -3.6612 -1.3259
H -2.7980 2.1565 -3.6753
H -2.5300 0.6354 -0.4967
H 1.5936 0.2518 -0.0516
H -1.3566 1.2910 -3.1023
H 0.6038 -2.7161 2.0236
H -2.9849 0.6356 -2.7763
SMILES: COCC[C@H](C)OC(=O)COC